## Calculated reaction enthalpies from bond strengths (isolated molecules, 298.15 K, bond dissociation enthalpies in kcal/mol, ±0.5 kcal/mol)

c1csc(-c2cnn[nH]2)c1 + hydrogen sulfide, S -> Sc1cnn[nH]1 + thiophene, c1ccsc1; broken C-C in c1csc(-c2cnn[nH]2)c1 131.2, S-H in hydrogen sulfide, S 90.9; formed C-S in Sc1cnn[nH]1 95.0, C-H in thiophene, c1ccsc1 117.9; ΔH 222.1 - 212.9 = 9.2 kcal/mol

C1=NC1C1CC1 + hydrogen, [H][H] -> cyclopropane, C1CC1 + C1=NC1; broken C-C in C1=NC1C1CC1 103.5, H-H in hydrogen, [H][H] 104.1; formed C-H in cyclopropane, C1CC1 108.7, C-H in C1=NC1 103.2; ΔH 207.6 - 211.9 = -4.3 kcal/mol